Electron affinities of radicals (calculated, gas phase, 298.15 K, ±2 kJ/mol)

| radical | anion | electron affinity (kJ/mol) |
| --- | --- | --- |
| CC(=O)N[CH]C(=O)N(C)CC(C)(C)C | CC(=O)N[CH-]C(=O)N(C)CC(C)(C)C | 153 |
| CC(=O)N[CH]C(=O)N(C)CCc1ccccc1 | CC(=O)N[CH-]C(=O)N(C)CCc1ccccc1 | 157 |
| [CH2]C(=O)N(C)Cc1ccc(C)cc1 | [CH2-]C(=O)N(C)Cc1ccc(C)cc1 | 169 |
| CC(=O)N[CH]C(=O)N(C)CC=O | CC(=O)N[CH-]C(=O)N(C)CC=O | 170 |
| CC(=O)N[CH]C(=O)N(C)CF | CC(=O)N[CH-]C(=O)N(C)CF | 171 |
| [CH2]C(=O)N(C)Cc1ccccc1 | [CH2-]C(=O)N(C)Cc1ccccc1 | 171 |
| [CH2]C(=O)NCC(=O)N(C)CC(C)(C)C | [CH2-]C(=O)NCC(=O)N(C)CC(C)(C)C | 172 |
| CC(=O)N[CH]C(=O)N(C)CC(F)(F)F | CC(=O)N[CH-]C(=O)N(C)CC(F)(F)F | 175 |
| CC(=O)N[CH]C(=O)N(C)CC(F)F | CC(=O)N[CH-]C(=O)N(C)CC(F)F | 176 |
| [CH2]C(=O)NCC(=O)N(C)CCc1ccccc1 | [CH2-]C(=O)NCC(=O)N(C)CCc1ccccc1 | 179 |
| [CH2]C(=O)NCC(=O)N(C)CF | [CH2-]C(=O)NCC(=O)N(C)CF | 185 |
| [CH2]C(=O)NCC(=O)N(C)CC=O | [CH2-]C(=O)NCC(=O)N(C)CC=O | 186 |
| [CH2]C(=O)NCC(=O)N(C)CB(O)O | [CH2-]C(=O)NCC(=O)N(C)CB(O)O | 188 |
| [CH2]C(=O)NCC(=O)N(C)CCl | [CH2-]C(=O)NCC(=O)N(C)CCl | 191 |
| [CH2]C(=O)NCC(=O)N(C)CBr | [CH2-]C(=O)NCC(=O)N(C)CBr | 194 |
| CC(=O)N[CH]C(=O)N(C)CCl | CC(=O)N[CH-]C(=O)N(C)CCl | 194 |
| [CH2]C(=O)NCC(=O)N(C)CC(F)F | [CH2-]C(=O)NCC(=O)N(C)CC(F)F | 195 |
| CC(=O)N[CH]C(=O)N(C)CB(O)O | CC(=O)N[CH-]C(=O)N(C)CB(O)O | 196 |
| [CH2]C(=O)NCC(=O)N(C)CC(F)(F)F | [CH2-]C(=O)NCC(=O)N(C)CC(F)(F)F | 197 |
| CC(=O)N[CH]C(=O)N(C)CC(N)=O | CC(=O)N[CH-]C(=O)N(C)CC(N)=O | 202 |
| [CH2]C(=O)NCC(=O)N(C)CC(N)=O | [CH2-]C(=O)NCC(=O)N(C)CC(N)=O | 221 |
| CC(=O)NCC(=O)N(C)[CH]C(N)=O | CC(=O)NCC(=O)N(C)[CH-]C(N)=O | 227 |
| CC(=O)[N]CC(=O)N(C)CC(C)(C)C | CC(=O)[N-]CC(=O)N(C)CC(C)(C)C | 293 |
| CC(=O)[N]CC(=O)N(C)CF | CC(=O)[N-]CC(=O)N(C)CF | 309 |
| CC(=O)[N]CC(=O)N(C)CCl | CC(=O)[N-]CC(=O)N(C)CCl | 311 |
| CC(=O)[N]CC(=O)N(C)CC(F)F | CC(=O)[N-]CC(=O)N(C)CC(F)F | 311 |
| CC(=O)[N]CC(=O)N(C)CC(F)(F)F | CC(=O)[N-]CC(=O)N(C)CC(F)(F)F | 312 |
| CC(=O)[N]CC(=O)N(C)CBr | CC(=O)[N-]CC(=O)N(C)CBr | 314 |
| CC(=O)[N]CC(=O)N(C)CC=O | CC(=O)[N-]CC(=O)N(C)CC=O | 316 |
| CC(=O)[N]CC(=O)N(C)CB(O)O | CC(=O)[N-]CC(=O)N(C)CB(O)O | 334 |
| CC(=O)[N]CC(=O)N(C)CC(N)=O | CC(=O)[N-]CC(=O)N(C)CC(N)=O | 341 |
| CC(=O)NCC(=O)N(C)CC([NH])=O | CC(=O)NCC(=O)N(C)CC([NH-])=O | 353 |
| CC(=O)NCC(=O)N(C)CB([O])O | CC(=O)NCC(=O)N(C)CB([O-])O | 383 |